**Proton affinities (calculated, gas phase, 298.15 K, from a machine-learned potential, ±0.5 kcal/mol)**

C=CC(OC(C)=O)C1CO1:

| ion formed | atom | proton affinity (kcal/mol) |
| --- | --- | --- |
| C=CC(OC(C)=[OH+])C1CO1 | O | 207.3 |
| C=CC([OH+]C(C)=O)C1CO1 | O | 186.9 |

C=CC(OC(C)=O)OC(=O)CCC(=O)O:

| ion formed | atom | proton affinity (kcal/mol) |
| --- | --- | --- |
| C=CC(OC(C)=O)OC(=[OH+])CCC(=O)O | O | 215.9 |
| C=CC(OC(C)=O)OC(=O)CCC(O)=[OH+] | O | 210.4 |
| C=CC(OC(=O)CCC(=O)O)[OH+]C(C)=O | O | 194.9 |

C=CC(OC(C)=O)OC(F)(F)F:

| ion formed | atom | proton affinity (kcal/mol) |
| --- | --- | --- |
| C=CC(OC(C)=[OH+])OC(F)(F)F | O | 194.3 |
| C=CC(OC(F)(F)F)[OH+]C(C)=O | O | 177.1 |

C=CC(OC(C)=O)Oc1ccccc1:

| ion formed | atom | proton affinity (kcal/mol) |
| --- | --- | --- |
| C=CC(OC(C)=[OH+])Oc1ccccc1 | O | 205.2 |
| C=CC(OC(C)=O)[OH+]c1ccccc1 | O | 198.8 |

C=CC(OC(C)=O)SC:

| ion formed | atom | proton affinity (kcal/mol) |
| --- | --- | --- |
| C=CC(OC(C)=O)[SH+]C | S | 202.2 |
| C=CC(OC(C)=[OH+])SC | O | 201.7 |

C=CC(OC(C)=O)[N+](=O)[O-]:

| ion formed | atom | proton affinity (kcal/mol) |
| --- | --- | --- |
| C=CC(OC(C)=[OH+])[N+](=O)[O-] | O | 189.6 |

C=CC(OC(C)=O)[Si](C)(C)C:

| ion formed | atom | proton affinity (kcal/mol) |
| --- | --- | --- |
| C=CC(OC(C)=[OH+])[Si](C)(C)C | O | 204.6 |
| C=CC([OH+]C(C)=O)[Si](C)(C)C | O | 187.9 |

C=CC(OC(C)=O)c1ccc(C(F)(F)F)cc1:

| ion formed | atom | proton affinity (kcal/mol) |
| --- | --- | --- |
| C=CC(OC(C)=[OH+])c1ccc(C(F)(F)F)cc1 | O | 198.5 |
| C=CC([OH+]C(C)=O)c1ccc(C(F)(F)F)cc1 | O | 181.4 |